Proton affinities, calculated (gas phase, 298.15 K, from a machine-learned potential, ±0.6 kcal/mol)

**NNC1CCC2COC2COC1**

ion formed,atom,proton affinity (kcal/mol)
N[NH2+]C1CCC2COC2COC1,N,227.4
[NH3+]NC1CCC2COC2COC1,N,224.0
NNC1CCC2C[OH+]C2COC1,O,204.4

**NNC1CCC2Nc3nnsc3C12Cl**

ion formed,atom,proton affinity (kcal/mol)
NNC1CCC2Nc3n[nH+]sc3C12Cl,N,219.1
NNC1CCC2Nc3[nH+]nsc3C12Cl,N,217.7
NNC1CCC2[NH2+]c3nnsc3C12Cl,N,215.3
N[NH2+]C1CCC2Nc3nnsc3C21Cl,N,214.4
[NH3+]NC1CCC2Nc3nnsc3C12Cl,N,214.2

**NNC1CCCC(CC(=O)c2cnccc2S(N)(=O)=O)C1**

ion formed,atom,proton affinity (kcal/mol)
NS(=O)(=O)c1ccncc1C(=O)CC1CCCC(N[NH3+])C1,N,233.1
N[NH2+]C1CCCC(CC(=O)c2cnccc2S(N)(=O)=O)C1,N,228.5
NNC1CCCC(CC(=O)c2c[nH+]ccc2S(N)(=O)=O)C1,N,218.2
NNC1CCCC(CC(=O)c2cnccc2S(N)(=O)=[OH+])C1,O,196.6